Bonds broken and formed (calculated, isolated molecules, 298.15 K, bond dissociation enthalpies in kJ/mol, ±2 kJ/mol):

CC(C)c1nnnn1C + [H][H] → C + CC(C)c1nnn[nH]1
Broken: C-N in CC(C)c1nnnn1C 396.1, H-H in [H][H] 435.4
Formed: C-H in C 438.0, N-H in CC(C)c1nnn[nH]1 451.0
ΔH = 831.5 - 889.0 = -57.5 kJ/mol

CC(C)(C)CC(=O)Nc1cccc(Cl)c1 + OO → Oc1cccc(Cl)c1 + CC(C)(C)CC(=O)NO
Broken: C-N in CC(C)(C)CC(=O)Nc1cccc(Cl)c1 461.2, O-O in OO 209.5
Formed: C-O in Oc1cccc(Cl)c1 466.3, N-O in CC(C)(C)CC(=O)NO 296.5
ΔH = 670.7 - 762.8 = -92.1 kJ/mol